Computed geometry and vibrations of CCO[C@@H]1[C@H]2CCOC[C@@H]2[C@@](NC(C)=O)(S(C)(=O)=O)[C@@H]1NC(C)=O, C15H26N2O6S (isolated molecules, Å, at the energy minimum):

Frequencies (harmonic, cm-1): 15, 37, 44, 51, 54, 64, 76, 79, 81, 87, 96, 106, 123, 157, 184, 191, 198, 217, 224, 235, 251, 254, 263, 284, 295, 311, 335, 337, 358, 363, 381, 455, 469, 490, 504, 510, 538, 554, 560, 584, 619, 625, 655, 667, 681, 699, 764, 776, 822, 830, 869, 883, 902, 909, 928, 958, 964, 982, 992, 994, 1001, 1010, 1020, 1036, 1048, 1062, 1063, 1064, 1107, 1132, 1138, 1152, 1158, 1164, 1170, 1181, 1190, 1196, 1217, 1225, 1259, 1269, 1285, 1312, 1318, 1323, 1331, 1336, 1342, 1353, 1358, 1361, 1378, 1382, 1394, 1404, 1408, 1409, 1413, 1416, 1432, 1450, 1462, 1465, 1476, 1481, 1488, 1493, 1496, 1497, 1505, 1507, 1514, 1532, 1551, 1602, 1731, 1757, 2978, 2992, 2995, 3004, 3035, 3038, 3046, 3050, 3055, 3058, 3059, 3067, 3089, 3094, 3113, 3129, 3132, 3137, 3138, 3161, 3162, 3167, 3181, 3207, 3414, 3572
Zero-point energy: 11.458 eV
Entropy at 298.15 K (vibrations below 60 cm^-1 counted as 60): 720.7 J/(mol K)
Rotational constants (GHz): 0.259, 0.211, 0.170

50
C15H26N2O6S
C -4.432 2.002 -0.786
C -3.196 1.273 -1.250
O -2.648 0.576 -0.135
C -1.511 -0.182 -0.474
C -1.088 -1.059 0.682
C -1.972 -2.208 1.114
C -1.215 -2.973 2.192
O 0.057 -3.404 1.741
C 0.924 -2.343 1.361
C 0.270 -1.578 0.219
C 0.941 -0.357 -0.476
N 2.029 0.321 0.173
C 3.255 -0.220 0.439
C 4.311 0.793 0.797
O 3.494 -1.415 0.393
S 1.417 -0.821 -2.210
C 2.302 -2.349 -2.169
O 2.300 0.200 -2.692
O 0.176 -1.075 -2.901
C -0.237 0.675 -0.695
N -0.307 1.736 0.299
C 0.402 2.889 0.242
C -0.127 4.019 1.087
O 1.411 3.006 -0.442
H -5.165 1.298 -0.397
H -4.878 2.549 -1.614
H -4.184 2.711 0.002
H -2.457 1.977 -1.648
H -3.431 0.555 -2.040
H -1.695 -0.777 -1.372
H -0.927 -0.408 1.551
H -2.924 -1.848 1.506
H -2.176 -2.867 0.267
H -1.745 -3.874 2.492
H -1.094 -2.333 3.076
H 1.861 -2.803 1.075
H 1.106 -1.674 2.212
H 0.062 -2.316 -0.562
H 2.050 1.316 -0.040
H 4.902 0.406 1.621
H 4.965 0.912 -0.066
H 3.894 1.764 1.055
H 3.243 -2.206 -1.653
H 1.703 -3.116 -1.688
H 2.442 -2.589 -3.221
H -0.165 1.120 -1.687
H -1.186 1.761 0.794
H 0.710 4.576 1.496
H -0.698 4.689 0.445
H -0.771 3.672 1.892